# Reaction enthalpies from bond strengths (computed, isolated molecules, 298.15 K, bond dissociation enthalpies in kcal/mol, ±0.5 kcal/mol)

OCCC(O)CF + OO -> OC(O)CF + OCCO
Broken: C-C in OCCC(O)CF 88.8, O-O in OO 50.1
Formed: C-O in OC(O)CF 98.1, C-O in OCCO 95.7
ΔH = 138.9 - 193.8 = -54.9 kcal/mol